Calculated positions (Å), relaxed molecules. Atoms in the order of the SMILES, hydrogens last

**COC[C@@H]1C(=O)OC[C@H]1c1ccc(N)cc1**

Bonds of each atom but hydrogen, with their lengths:
C1: O2 1.410, H17 1.085, H18 1.093, H19 1.094
O2: C1 1.410, C3 1.410
C3: O2 1.410, C4 1.510, H20 1.095, H21 1.095
C4: C3 1.510, C5 1.520, C9 1.527, H22 1.095
C5: C4 1.520, O6 1.195, O7 1.355
O6: C5 1.195
O7: C5 1.355, C8 1.437
C8: O7 1.437, C9 1.529, H23 1.086, H24 1.091
C9: C4 1.527, C8 1.529, C10 1.501, H25 1.092
C10: C9 1.501, C11 1.393, C16 1.397
C11: C10 1.393, C12 1.389, H26 1.082
C12: C11 1.389, C13 1.396, H27 1.082
C13: C12 1.396, N14 1.396, C15 1.397
N14: C13 1.396, H28 1.006, H29 1.005
C15: C13 1.397, C16 1.387, H30 1.082
C16: C10 1.397, C15 1.387, H31 1.084

Angles: C1–O2–C3 112°, O2–C3–C4 108°, C3–C4–C5 112°, C3–C4–C9 116°, C5–C4–C9 103°, C4–C5–O6 128°, C4–C5–O7 109°, O6–C5–O7 123°, C5–O7–C8 110°, O7–C8–C9 106°, C4–C9–C8 101°, C4–C9–C10 116°, C8–C9–C10 115°, C9–C10–C11 120°, C9–C10–C16 122°, C11–C10–C16 118°, C10–C11–C12 122°, C11–C12–C13 120°, C12–C13–N14 121°, C12–C13–C15 118°, N14–C13–C15 121°, C13–C15–C16 121°, C10–C16–C15 121°

Positions:
C1 -0.107 3.051 -2.764
O2 0.514 2.033 -2.011
C3 0.382 2.261 -0.626
C4 1.256 1.269 0.103
C5 2.735 1.530 -0.128
O6 3.286 2.586 -0.229
O7 3.398 0.350 -0.186
C8 2.486 -0.739 0.033
C9 1.099 -0.194 -0.307
C10 -0.046 -0.933 0.322
C11 -1.053 -1.481 -0.470
C12 -2.129 -2.158 0.089
C13 -2.227 -2.310 1.473
N14 -3.335 -2.935 2.047
C15 -1.224 -1.761 2.276
C16 -0.156 -1.085 1.706
H17 0.011 2.795 -3.812
H18 0.363 4.019 -2.572
H19 -1.173 3.121 -2.528
H20 0.712 3.275 -0.376
H21 -0.663 2.144 -0.320
H22 1.083 1.379 1.179
H23 2.794 -1.563 -0.603
H24 2.555 -1.044 1.078
H25 0.981 -0.215 -1.392
H26 -0.997 -1.372 -1.545
H27 -2.901 -2.567 -0.549
H28 -3.166 -3.324 2.959
H29 -3.794 -3.597 1.446
H30 -1.287 -1.862 3.351
H31 0.604 -0.671 2.359

**C=C(C)/C=C\OCC(=C)c1ccc(Cl)cc1**

Bonds of each atom but hydrogen, with their lengths:
C1: C2 1.343, H17 1.081, H18 1.080
C2: C1 1.343, C3 1.501, C4 1.461
C3: C2 1.501, H19 1.089, H20 1.088, H21 1.089
C4: C2 1.461, C5 1.339, H22 1.083
C5: C4 1.339, O6 1.363, H23 1.086
O6: C5 1.363, C7 1.423
C7: O6 1.423, C8 1.503, H24 1.088, H25 1.095
C8: C7 1.503, C9 1.337, C10 1.479
C9: C8 1.337, H26 1.081, H27 1.082
C10: C8 1.479, C11 1.397, C16 1.395
C11: C10 1.397, C12 1.389, H28 1.080
C12: C11 1.389, C13 1.389, H29 1.080
C13: C12 1.389, Cl14 1.731, C15 1.386
Cl14: C13 1.731
C15: C13 1.386, C16 1.390, H30 1.080
C16: C10 1.395, C15 1.390, H31 1.082

Angles: C1–C2–C3 121°, C1–C2–C4 119°, C3–C2–C4 120°, C2–C4–C5 129°, C4–C5–O6 125°, C5–O6–C7 113°, O6–C7–C8 111°, C7–C8–C9 121°, C7–C8–C10 117°, C9–C8–C10 122°, C8–C10–C11 121°, C8–C10–C16 120°, C11–C10–C16 119°, C10–C11–C12 121°, C11–C12–C13 119°, C12–C13–Cl14 119°, C12–C13–C15 121°, Cl14–C13–C15 120°, C13–C15–C16 119°, C10–C16–C15 121°

C4=C5 Z: C2 and O6 on the same side

Positions:
C1 -0.493 0.708 -3.821
C2 -0.290 -0.015 -2.707
C3 1.078 -0.126 -2.099
C4 -1.435 -0.669 -2.077
C5 -1.466 -1.481 -1.013
O6 -0.363 -1.928 -0.348
C7 -0.607 -2.193 1.029
C8 -0.866 -0.923 1.790
C9 -1.979 -0.770 2.514
C10 0.141 0.152 1.653
C11 1.508 -0.130 1.712
C12 2.454 0.878 1.576
C13 2.027 2.182 1.361
Cl14 3.200 3.441 1.173
C15 0.677 2.488 1.282
C16 -0.258 1.470 1.427
H17 -1.477 0.799 -4.259
H18 0.324 1.217 -4.311
H19 1.402 -1.165 -2.049
H20 1.795 0.443 -2.688
H21 1.080 0.254 -1.078
H22 -2.400 -0.482 -2.531
H23 -2.410 -1.869 -0.642
H24 0.289 -2.697 1.385
H25 -1.455 -2.876 1.141
H26 -2.159 0.129 3.087
H27 -2.724 -1.553 2.563
H28 1.847 -1.143 1.871
H29 3.510 0.659 1.630
H30 0.364 3.505 1.095
H31 -1.312 1.696 1.336